## Isomers of C12H17N3O2S, calculated (gas phase, 298.15 K, ±1.2 kJ/mol)

isomer: enthalpy above the lowest of these (kJ/mol)
- O=C(Oc1cnsn1)N1CC[C@@H]2CCCC[C@H]2C1: 0.0
- O=C(Oc1cnsn1)N1CC[C@@H]2CCCC[C@@H]2C1: 8.3